## Calculated geometry (gas phase, Å, at the energy minimum)

### C/N=C(\CP(C)C)[N+](=O)[O-], C5H11N2O2P

21
C5H11N2O2P
H 1.478 -2.030 -0.680
H -0.547 2.689 1.194
H 0.123 -1.910 1.633
H 1.096 -2.502 -2.351
H -1.167 -1.111 0.700
C -0.549 -1.052 1.598
O -1.477 1.321 -2.093
N -0.362 1.460 -1.636
O 0.245 2.520 -1.544
H -1.520 1.779 2.347
C 0.691 -2.079 -1.434
H 1.728 1.474 -0.088
H -1.639 1.407 0.625
H -1.199 -1.104 2.471
P 0.411 0.509 1.698
N 0.074 -0.812 -1.762
H 2.038 -0.249 0.083
C 0.365 0.231 -1.129
C -0.954 1.705 1.420
C 1.254 0.503 0.032
H -0.090 -2.751 -1.084

Rotational constants (GHz): 1.323, 1.051, 0.737

### C/N=C(/CP(C)C)c1ccc(C)cc1, C12H18NP

32
C12H18NP
H 0.387 -1.493 5.154
H -3.348 2.233 -0.408
N -1.750 1.147 -1.143
C -0.848 -1.172 1.340
H -1.477 -1.913 0.864
C 0.928 -0.684 4.669
C -0.451 -0.750 -1.778
H 0.828 0.210 5.282
H -1.117 -0.768 -2.643
H 0.102 0.775 -4.217
H 1.698 1.504 -3.924
C -0.984 0.206 -0.748
H 1.706 -2.528 -3.011
H 0.327 1.916 -2.884
H 0.583 1.834 0.760
C -0.510 -0.009 0.652
C -0.401 -1.380 2.641
H 0.728 -1.683 -4.230
C 0.757 0.712 2.580
C 0.799 1.113 -3.449
C 0.301 0.932 1.287
C -2.291 2.098 -0.188
H -0.686 -2.283 3.166
H -1.807 3.064 -0.338
H 2.466 -1.358 -4.087
H 1.391 1.451 3.054
C 0.412 -0.446 3.278
P 1.257 -0.246 -2.304
H 1.985 -0.952 4.649
H -0.369 -1.754 -1.356
C 1.557 -1.581 -3.528
H -2.175 1.807 0.858

Rotational constants (GHz): 0.971, 0.345, 0.298

### C/N=C(/CP(C)C)c1ccc(Cl)cc1, C11H15ClNP

29
C11H15ClNP
H -1.658 0.596 -0.879
H -0.139 -0.359 3.608
P 0.671 2.215 -0.649
H 0.556 -1.881 3.089
H -0.976 -1.334 2.381
C 1.232 2.964 0.927
C -0.000 -1.008 2.745
H 0.170 -2.993 0.572
H 1.889 2.367 -2.747
C 0.496 -0.318 0.531
H 2.978 2.649 -1.371
Cl -3.926 -3.546 -1.943
C -1.638 -3.256 -0.542
C 1.981 2.842 -1.771
H -3.479 -0.746 -1.887
H -1.638 -4.333 -0.464
C -1.654 -0.481 -0.778
H 1.857 3.916 -1.907
C -0.628 -2.497 0.036
C -2.658 -2.610 -1.227
H 1.001 4.028 0.920
H 1.367 0.026 -1.399
C -0.625 -1.105 -0.071
C 1.338 0.497 -0.415
H 2.351 0.564 -0.016
H 2.304 2.827 1.078
H 0.703 2.498 1.756
C -2.677 -1.228 -1.349
N 0.803 -0.293 1.769

Rotational constants (GHz): 1.005, 0.254, 0.219

### C/N=C(\CS(C)(=O)=O)C(C)=O, C6H11NO3S

22
C6H11NO3S
C 0.116 0.882 -2.432
O 0.453 3.146 -1.205
C -0.313 -0.229 0.662
H 1.725 -0.425 3.074
H 1.432 1.044 2.108
N 0.535 -0.787 1.429
O -2.111 -0.669 -0.796
H 0.263 -0.185 -2.292
C 1.592 -0.033 2.069
H 0.736 1.247 -3.248
C -0.420 1.230 0.305
H -0.930 1.114 -2.602
S 0.682 1.747 -1.004
H 2.510 -0.209 1.510
H -2.155 -3.081 -0.108
H -1.469 -2.672 1.493
C -1.348 -2.579 0.416
H -0.139 1.880 1.133
H -1.428 1.472 -0.023
O 1.998 1.273 -0.684
H -0.389 -3.033 0.173
C -1.340 -1.133 0.021

Rotational constants (GHz): 1.425, 0.768, 0.580

### C/N=C(/CS(C)(=O)=O)C(C)C, C7H15NO2S

26
C7H15NO2S
H -0.857 -0.375 -3.605
H 0.616 0.549 -4.027
H -0.439 1.099 -2.676
H 0.129 1.043 1.947
O 2.011 0.100 -1.649
H 0.342 -1.932 -0.271
C -0.154 -1.101 -0.770
N -1.189 0.974 -0.312
H -0.534 -1.936 2.014
H -1.081 -1.458 -1.212
C -0.409 0.076 0.145
C -0.051 0.245 -3.223
C -0.588 -0.918 2.403
H 1.846 -1.369 1.211
O 1.236 -1.970 -2.779
C 0.215 0.044 1.523
C -1.500 2.136 0.511
H -0.607 2.723 0.730
C 1.695 -0.333 1.515
H -1.638 -0.631 2.456
H 2.268 0.297 0.839
S 0.940 -0.723 -2.134
H -2.198 2.766 -0.032
H -1.962 1.850 1.457
H 2.095 -0.229 2.523
H -0.183 -0.928 3.414

Rotational constants (GHz): 1.429, 0.684, 0.564

### C/N=C(\CS(C)(=O)=O)C(C)C, C7H15NO2S

26
C7H15NO2S
H 0.042 1.700 1.344
C 0.111 0.297 -0.351
C -1.682 -0.586 2.211
H 0.048 -0.919 -2.862
H 3.012 -0.255 -2.085
H -1.957 -0.946 1.224
N -0.952 0.608 -0.976
S 0.074 -0.434 2.309
H 1.756 0.930 -2.465
O 0.643 -1.697 1.939
H -2.140 0.373 2.433
H 1.621 -1.174 -0.260
H -2.175 2.261 -1.148
C 0.489 0.757 1.042
C -1.960 1.483 -0.418
H -1.709 1.959 0.533
H -0.208 -2.149 -1.628
C 0.536 -1.493 -2.077
O 0.403 0.160 3.570
H 1.572 0.840 1.141
H 2.640 1.029 -0.939
C 2.204 0.341 -1.665
H -1.946 -1.318 2.971
H -2.880 0.913 -0.284
H 1.314 -2.111 -2.524
C 1.145 -0.570 -1.036

Rotational constants (GHz): 1.353, 0.696, 0.581